# Conformers (calculated, isolated molecules, atoms numbered as in the SMILES, hydrogens last, ±0.4 kJ/mol)

## C[Si](C)(C)COC(=O)CC(F)(F)F

{"conformer": "1", "shape": "C1-Si2-C5-O6 -59°; Si2-C5-O6-C7 -93°; C5-O6-C7-O8 -4°; O6-C7-C9-C10 -89°; C7-C9-C10-F11 -60°", "delta_e_kj_per_mol": 0.00}
{"conformer": "2", "shape": "C1-Si2-C5-O6 -179°; Si2-C5-O6-C7 -173°; C5-O6-C7-O8 -2°; O6-C7-C9-C10 -57°; C7-C9-C10-F11 -168°", "delta_e_kj_per_mol": 1.57}
{"conformer": "3", "shape": "C1-Si2-C5-O6 60°; Si2-C5-O6-C7 -178°; C5-O6-C7-O8 -3°; O6-C7-C9-C10 -84°; C7-C9-C10-F11 -58°", "delta_e_kj_per_mol": 2.28}
{"conformer": "4", "shape": "C1-Si2-C5-O6 -60°; Si2-C5-O6-C7 -180°; C5-O6-C7-O8 0°; O6-C7-C9-C10 180°; C7-C9-C10-F11 -180°", "delta_e_kj_per_mol": 2.84}
{"conformer": "5", "shape": "C1-Si2-C5-O6 58°; Si2-C5-O6-C7 -94°; C5-O6-C7-O8 -1°; O6-C7-C9-C10 -174°; C7-C9-C10-F11 -62°", "delta_e_kj_per_mol": 2.86}

## Cc1ccc([C@H]2NC(=O)[C@H]2C=O)cc1

{"conformer": "1", "shape": "C4-C5-C6-N7 -13°; C8-C10-C11-O12 -128°", "delta_e_kj_per_mol": 0.00}
{"conformer": "2", "shape": "C4-C5-C6-N7 -28°; C8-C10-C11-O12 4°", "delta_e_kj_per_mol": 5.35}
{"conformer": "3", "shape": "C4-C5-C6-N7 -29°; C8-C10-C11-O12 4°", "delta_e_kj_per_mol": 5.36}

## CC(=O)O[C@H](Cc1ccc(C#N)cc1)[S@](C)=O

{"conformer": "1", "shape": "C1-C2-O4-C5 174°; C2-O4-C5-C6 -126°; O4-C5-C6-C7 65°; C5-C6-C7-C8 -93°; O4-C5-S15-C16 -71°", "delta_e_kj_per_mol": 0.00}
{"conformer": "2", "shape": "C1-C2-O4-C5 180°; C2-O4-C5-C6 -81°; O4-C5-C6-C7 -54°; C5-C6-C7-C8 -90°; O4-C5-S15-C16 -74°", "delta_e_kj_per_mol": 0.45}
{"conformer": "3", "shape": "C1-C2-O4-C5 179°; C2-O4-C5-C6 -163°; O4-C5-C6-C7 65°; C5-C6-C7-C8 87°; O4-C5-S15-C16 -145°", "delta_e_kj_per_mol": 1.13}
{"conformer": "4", "shape": "C1-C2-O4-C5 -180°; C2-O4-C5-C6 -169°; O4-C5-C6-C7 -39°; C5-C6-C7-C8 -92°; O4-C5-S15-C16 -123°", "delta_e_kj_per_mol": 4.26}
{"conformer": "5", "shape": "C1-C2-O4-C5 179°; C2-O4-C5-C6 -81°; O4-C5-C6-C7 149°; C5-C6-C7-C8 100°; O4-C5-S15-C16 -74°", "delta_e_kj_per_mol": 7.83}

## O=C(CC(F)(F)F)OCCO

{"conformer": "1", "shape": "O1-C2-C3-C4 94°; C2-C3-C4-F5 179°; O1-C2-O8-C9 -6°; C2-O8-C9-C10 -84°; O8-C9-C10-O11 -61°", "delta_e_kj_per_mol": 0.00}
{"conformer": "2", "shape": "O1-C2-C3-C4 -95°; C2-C3-C4-F5 177°; O1-C2-O8-C9 1°; C2-O8-C9-C10 178°; O8-C9-C10-O11 64°", "delta_e_kj_per_mol": 1.71}
{"conformer": "3", "shape": "O1-C2-C3-C4 89°; C2-C3-C4-F5 -59°; O1-C2-O8-C9 2°; C2-O8-C9-C10 -70°; O8-C9-C10-O11 97°; hydrogen bond O11-H···O1 1.96 Å", "delta_e_kj_per_mol": 2.00}
{"conformer": "4", "shape": "O1-C2-C3-C4 13°; C2-C3-C4-F5 176°; O1-C2-O8-C9 2°; C2-O8-C9-C10 -177°; O8-C9-C10-O11 -63°", "delta_e_kj_per_mol": 2.01}
{"conformer": "5", "shape": "O1-C2-C3-C4 -92°; C2-C3-C4-F5 -61°; O1-C2-O8-C9 7°; C2-O8-C9-C10 -73°; O8-C9-C10-O11 94°; hydrogen bond O11-H···O1 1.94 Å", "delta_e_kj_per_mol": 2.12}

18
O=C(CC(F)(F)F)OCCO conformer 1, 0.00 kJ/mol
O 0.0632 -1.5531 -1.2048
C 0.1813 -0.3670 -1.0570
C -0.6025 0.6700 -1.8293
C -1.8403 1.0936 -1.0754
F -2.5084 2.0253 -1.7580
F -2.6689 0.0710 -0.8658
F -1.5436 1.6142 0.1242
O 1.0061 0.2237 -0.1830
C 1.7089 -0.6623 0.7150
C 0.8222 -0.9888 1.8931
O 0.4708 0.1678 2.6246
H -0.0001 1.5582 -1.9987
H -0.9224 0.2404 -2.7735
H 2.0044 -1.5618 0.1794
H 2.5794 -0.0964 1.0325
H 1.3691 -1.6366 2.5761
H -0.0630 -1.5285 1.5486
H -0.0564 0.7304 2.0521

18
O=C(CC(F)(F)F)OCCO conformer 2, 1.71 kJ/mol
O -0.9867 -1.9175 0.1436
C -0.0727 -1.1392 0.1405
C 1.2837 -1.4132 0.7496
C 1.3868 -0.8825 2.1594
F 2.5763 -1.1920 2.6845
F 1.2627 0.4467 2.2061
F 0.4483 -1.3996 2.9533
O -0.1212 0.0852 -0.3985
C -1.3908 0.4498 -0.9768
C -1.2368 1.8647 -1.4668
O -0.2736 1.9687 -2.4954
H 1.4340 -2.4875 0.7900
H 2.0693 -0.9439 0.1638
H -2.1667 0.3671 -0.2171
H -1.6135 -0.2328 -1.7944
H -0.9896 2.5187 -0.6266
H -2.1824 2.1962 -1.8906
H 0.5729 1.7110 -2.1247

18
O=C(CC(F)(F)F)OCCO conformer 3, 2.00 kJ/mol
O -0.2126 0.9690 1.2084
C 0.4702 0.6580 0.2632
C 1.9627 0.4428 0.3515
C 2.2953 -0.9876 0.7063
F 1.7577 -1.3487 1.8711
F 1.8563 -1.8439 -0.2201
F 3.6183 -1.1435 0.8040
O 0.0218 0.4565 -0.9700
C -1.3951 0.6656 -1.1940
C -2.2830 -0.3788 -0.5359
O -2.8090 0.0148 0.7083
H 2.4421 0.6672 -0.5966
H 2.3588 1.0767 1.1391
H -1.4779 0.6181 -2.2753
H -1.6651 1.6607 -0.8438
H -1.7262 -1.3198 -0.4680
H -3.1412 -0.5502 -1.1841
H -2.0731 0.3430 1.2359

18
O=C(CC(F)(F)F)OCCO conformer 4, 2.01 kJ/mol
O -1.7524 -0.5269 -0.1738
C -0.5625 -0.5685 -0.0366
C 0.2671 -1.8138 0.1636
C -0.4804 -3.0887 -0.1305
F 0.3514 -4.1335 -0.0035
F -1.4953 -3.2879 0.7063
F -0.9574 -3.1123 -1.3751
O 0.2372 0.5102 -0.0253
C -0.4444 1.7750 -0.1497
C 0.6290 2.8300 -0.1786
O 1.3663 2.8744 1.0257
H 0.6054 -1.8499 1.1981
H 1.1479 -1.7746 -0.4727
H -1.0353 1.7769 -1.0641
H -1.1054 1.9034 0.7053
H 0.1608 3.8055 -0.2931
H 1.2849 2.6623 -1.0371
H 1.7831 2.0182 1.1412

## O=C(/C=C/Br)CCc1ccccc1

{"conformer": "1", "shape": "O1-C2-C3-C4 167°; O1-C2-C6-C7 -75°; C2-C6-C7-C8 -68°; C6-C7-C8-C9 -82°", "delta_e_kj_per_mol": 0.00}
{"conformer": "2", "shape": "O1-C2-C3-C4 0°; O1-C2-C6-C7 0°; C2-C6-C7-C8 180°; C6-C7-C8-C9 -89°", "delta_e_kj_per_mol": 1.72}
{"conformer": "3", "shape": "O1-C2-C3-C4 180°; O1-C2-C6-C7 0°; C2-C6-C7-C8 -180°; C6-C7-C8-C9 -89°", "delta_e_kj_per_mol": 1.96}
{"conformer": "4", "shape": "O1-C2-C3-C4 178°; O1-C2-C6-C7 17°; C2-C6-C7-C8 73°; C6-C7-C8-C9 79°", "delta_e_kj_per_mol": 2.32}
{"conformer": "5", "shape": "O1-C2-C3-C4 -179°; O1-C2-C6-C7 -22°; C2-C6-C7-C8 -74°; C6-C7-C8-C9 94°", "delta_e_kj_per_mol": 2.39}

## CNC(=O)CC=[N+]=[N-]

{"conformer": "1", "shape": "C1-N2-C3-O4 1°; N2-C3-C5-C6 135°; C3-C5-C6-N7 -130°", "delta_e_kj_per_mol": 0.00}
{"conformer": "2", "shape": "C1-N2-C3-O4 -2°; N2-C3-C5-C6 -144°; C3-C5-C6-N7 140°", "delta_e_kj_per_mol": 0.01}
{"conformer": "3", "shape": "C1-N2-C3-O4 3°; N2-C3-C5-C6 135°; C3-C5-C6-N7 -128°", "delta_e_kj_per_mol": 0.14}
{"conformer": "4", "shape": "C1-N2-C3-O4 -1°; N2-C3-C5-C6 122°; C3-C5-C6-N7 -110°", "delta_e_kj_per_mol": 0.41}
{"conformer": "5", "shape": "C1-N2-C3-O4 171°; N2-C3-C5-C6 74°; C3-C5-C6-N7 -115°", "delta_e_kj_per_mol": 8.07}

15
CNC(=O)CC=[N+]=[N-] conformer 1, 0.00 kJ/mol
C 2.6138 0.0147 -0.2458
N 1.2404 -0.4220 -0.3926
C 0.2222 0.4625 -0.2891
O 0.4070 1.6507 -0.0927
C -1.1759 -0.1037 -0.4742
C -2.0952 0.4299 0.5811
N -2.8332 -0.3845 1.2623
N -3.4846 -1.1144 1.8525
H 2.8297 0.3025 0.7819
H 3.2738 -0.7957 -0.5401
H 2.7921 0.8769 -0.8827
H 1.0360 -1.3987 -0.4812
H -1.1758 -1.1935 -0.4526
H -1.5050 0.2037 -1.4706
H -2.1453 1.4717 0.8439

15
CNC(=O)CC=[N+]=[N-] conformer 2, 0.01 kJ/mol
C -2.4208 1.1053 0.0202
N -0.9818 0.9939 -0.0958
C -0.3180 -0.0593 0.4356
O -0.8793 -0.9442 1.0560
C 1.1914 -0.0372 0.2613
C 1.7079 -1.4253 0.0438
N 2.6478 -1.6287 -0.8199
N 3.4761 -1.7878 -1.5907
H -2.7119 2.1352 -0.1639
H -2.7201 0.8174 1.0237
H -2.9319 0.4542 -0.6879
H -0.4806 1.6456 -0.6683
H 1.6019 0.4039 1.1748
H 1.4840 0.6072 -0.5682
H 1.3353 -2.2802 0.5793

15
CNC(=O)CC=[N+]=[N-] conformer 3, 0.14 kJ/mol
C 1.7826 1.6526 0.9911
N 0.7771 0.6117 0.9403
C 0.5625 -0.1037 -0.1896
O 1.2209 0.0466 -1.2032
C -0.5320 -1.1556 -0.1057
C -1.4024 -1.1018 -1.3233
N -2.6858 -1.0149 -1.1919
N -3.8187 -0.9465 -1.0609
H 2.6252 1.3492 0.3777
H 1.4028 2.5993 0.6081
H 2.1101 1.7857 2.0184
H 0.1349 0.5115 1.7032
H -1.1388 -1.0350 0.7916
H -0.0276 -2.1224 -0.0311
H -1.0109 -1.0767 -2.3248

15
CNC(=O)CC=[N+]=[N-] conformer 4, 0.41 kJ/mol
C -1.7144 1.5582 1.0876
N -1.1040 0.3624 0.5451
C 0.2320 0.1529 0.6205
O 1.0016 0.9502 1.1266
C 0.7336 -1.1476 0.0114
C 1.7430 -0.8740 -1.0622
N 1.4374 -1.1064 -2.2987
N 1.1636 -1.3437 -3.3817
H -0.9849 2.3609 1.0432
H -2.5843 1.8238 0.4931
H -2.0156 1.4229 2.1258
H -1.6846 -0.3527 0.1499
H -0.0810 -1.7481 -0.3934
H 1.1960 -1.7165 0.8190
H 2.6617 -0.3424 -0.8863